Bond strengths, calculated (isolated molecules, 298.15 K, from a machine-learned potential, ±1.9 kJ/mol)

FCc1csnn1:

bond: radicals formed, bond dissociation enthalpy (kJ/mol)
- C-H: F[CH]c1csnn1 + hydrogen atom ([H]), 376.5
- C-F: fluorine atom ([F]) + [CH2]c1csnn1, 419.1
- C-C: [CH2]F + [c]1csnn1, 452.3
- C-H: FCc1[c]snn1 + hydrogen atom ([H]), 502.6

OCCc1ccsn1:

- C-C: [CH2]O + [CH2]c1ccsn1, 329.1
- C-H: OC[CH]c1ccsn1 + hydrogen atom ([H]), 378.4
- C-H: O[CH]Cc1ccsn1 + hydrogen atom ([H]), 395.8
- C-O: hydroxyl radical ([OH]) + [CH2]Cc1ccsn1, 405.3
- C-C: [CH2]CO + [c]1ccsn1, 441.8
- O-H: [O]CCc1ccsn1 + hydrogen atom ([H]), 447.9
- C-H: OCCc1[c]csn1 + hydrogen atom ([H]), 487.7
- C-H: OCCc1c[c]sn1 + hydrogen atom ([H]), 490.6